Calculated enthalpies of isomers (isolated molecules, 298.15 K)

**C7H13NOS2 (±0.2 kcal/mol)**

isomer,relative enthalpy (kcal/mol)
OCC[C@@H]1C[C@H]2SNC[C@H]2S1,0.0
OCC[C@@H]1C[C@@H]2SNC[C@@H]2S1,0.8
OCC[C@@H]1C[C@@H]2SNC[C@H]2S1,11.9
OCC[C@@H]1C[C@H]2SNC[C@@H]2S1,12.5

**C17H29NO3S (±0.9 kcal/mol)**

isomer,relative enthalpy (kcal/mol)
CO[C@@H]1CCC[C@@H]2CC[C@@H](C(=O)O[C@H]3CCC[C@H](SC)N3)[C@H]21,0.0
O=C(N[C@@H]1CCOCS1)[C@@]1(CCO)CCC[C@H]2CCC[C@@H]2C1,8.0

**C10H14N2O (±0.6 kcal/mol)**

isomer,relative enthalpy (kcal/mol)
CCc1cccc(NCC(N)=O)c1,0.0
Cc1cccc(NC(=O)CCN)c1,0.9
CCCNc1cccc(C(N)=O)c1,1.1
CC(=O)NCNc1cccc(C)c1,1.9
CC(C)(C)c1ncccc1C(N)=O,2.6
CCNc1cccc(NC(C)=O)c1,3.7
CCC(=O)Nc1cccc(CN)c1,4.3
CC(=O)c1cccc(NCCN)c1,16.5
CC(=O)CNc1cccc(CN)c1,19.3
CC(=O)Cc1cccnc1N(C)C,23.6
CN(C)CNc1cccc(C=O)c1,31.6
CN(C)c1cccc(NCC=O)c1,35.3

**C9H9F3O (±0.2 kcal/mol)**

isomer,relative enthalpy (kcal/mol)
C=C(CO/C=C/C#CC)C(F)(F)F,0.0
C=C(CO/C=C\C#CC)C(F)(F)F,0.4

**C8H14O2 (±0.2 kcal/mol)**

isomer,relative enthalpy (kcal/mol)
CCC(=O)/C=C(\O)C(C)C,0.0
CCC(=O)/C=C(/O)C(C)C,10.8

**C14H12N6O2S (±1 kcal/mol)**

isomer,relative enthalpy (kcal/mol)
NS(=O)(=O)c1nnn(Cc2[nH]ccc2C#Cc2ccccc2)n1,0.0
CSc1cc(COc2ccc(N)nc2)oc1C#Cc1nn[nH]n1,18.8

**C10H12O2S (±0.2 kcal/mol)**

isomer,relative enthalpy (kcal/mol)
C[S@@](=O)c1cccc(/C=C/CO)c1,0.0
C[S@@](=O)c1cccc(/C=C\CO)c1,1.7

**C17H21N3O2S (±0.3 kcal/mol)**

isomer,relative enthalpy (kcal/mol)
CN[C@@]1(OC)CC[C@@H](Oc2ccccc2Sc2cnccn2)C1,0.0
CN[C@@]1(OC)CC[C@H](Oc2ccccc2Sc2cnccn2)C1,1.1